## Calculated reaction enthalpies from bond strengths (isolated molecules, 298.15 K, bond dissociation enthalpies in kJ/mol, from a machine-learned potential, ±2 kJ/mol)

CCC1CCC(=O)C(C(F)(F)F)C1 + Cl (hydrogen chloride) → CCl (chloromethane) + CC1CCC(=O)C(C(F)(F)F)C1: ΔH 29.1 kJ/mol
  broken: C-C in CCC1CCC(=O)C(C(F)(F)F)C1 375.2, Cl-H in Cl (hydrogen chloride) 431.1
  formed: C-Cl in CCl (chloromethane) 349.7, C-H in CC1CCC(=O)C(C(F)(F)F)C1 427.5

CN(C)c1cscc1C(=O)O + CCl (chloromethane) → C (methane) + CN(C)c1c(C(=O)O)csc1Cl: ΔH -2.5 kJ/mol
  broken: H-C in CN(C)c1cscc1C(=O)O 493.3, C-Cl in CCl (chloromethane) 349.7
  formed: H-C in C (methane) 438.0, C-Cl in CN(C)c1c(C(=O)O)csc1Cl 407.5

CC(=O)Nc1c[nH]c(NC(C)=O)n1 + C (methane) → CC(=O)Nc1nc(C)c[nH]1 + CC(N)=O (acetamide): ΔH 4.8 kJ/mol
  broken: C-N in CC(=O)Nc1c[nH]c(NC(C)=O)n1 494.6, C-H in C (methane) 438.0
  formed: C-C in CC(=O)Nc1nc(C)c[nH]1 460.9, N-H in CC(N)=O (acetamide) 466.9